Calculated positions (Å) and forces (eV/Å, ±0.009), one bond to hydrogen stretched or pressed. Atoms in the order of the SMILES, hydrogens last

| molecule | bond | relaxed length (Å) | length (Å) | force on H, away from its neighbour (eV/Å) | energy above the relaxed shape (eV) |
| --- | --- | --- | --- | --- | --- |
| C#C/C=C/[C@H](C=O)c1ccc(N)cc1 | C9–H20 | 1.081 | 1.190 | -2.747 | 0.164 |
| Nc1ccc(C(=S)COC(F)(F)F)cc1 | C15–H23 | 1.083 | 1.407 | -4.722 | 1.033 |
| C=CCc1ccc(-c2ccc([N+](=O)[O-])cc2)o1 | C15–H27 | 1.078 | 1.401 | -4.945 | 1.071 |
| O/C=C\CO | O5–H11 | 0.961 | 0.883 | 5.192 | 0.182 |

**C#C/C=C/[C@H](C=O)c1ccc(N)cc1**

25
positions, forces
C 2.477 4.255 0.452 -0.005 -0.007 0.003
C 1.838 3.233 0.535 -0.001 -0.014 0.004
C 1.073 2.032 0.593 -0.010 0.014 -0.034
C 1.007 1.262 1.684 0.013 -0.007 0.040
C 0.187 0.008 1.787 0.012 0.009 0.026
C 0.958 -1.108 2.472 -0.037 -0.003 -0.026
O 2.099 -1.026 2.848 0.042 0.000 0.015
C -0.367 -0.506 0.482 -0.055 0.049 0.074
C -1.722 -0.408 0.177 -1.545 1.046 1.689
C -2.221 -0.866 -1.035 -0.137 0.044 0.028
C -1.369 -1.441 -1.979 0.017 -0.014 -0.005
N -1.873 -1.958 -3.172 -0.034 0.022 0.030
C -0.009 -1.548 -1.677 0.006 0.000 -0.018
C 0.481 -1.085 -0.466 -0.047 0.008 0.009
H 3.043 5.150 0.391 0.009 0.016 0.000
H 0.533 1.753 -0.303 0.000 0.001 0.000
H 1.566 1.542 2.569 -0.008 -0.007 -0.013
H -0.664 0.203 2.454 0.003 -0.004 -0.021
H 0.381 -2.042 2.597 0.001 0.001 0.008
H -2.466 0.085 0.964 1.716 -1.139 -1.818
H -3.279 -0.781 -1.251 0.029 -0.006 0.001
H -1.204 -2.007 -3.921 0.015 -0.001 -0.013
H -2.737 -1.542 -3.476 0.017 -0.009 0.006
H 0.664 -1.997 -2.396 0.001 -0.001 0.004
H 1.541 -1.164 -0.258 -0.003 0.004 0.008

**Nc1ccc(C(=S)COC(F)(F)F)cc1**

23
positions, forces
N -3.006 0.692 2.604 0.015 -0.034 -0.033
C -2.025 0.758 1.636 -0.228 0.257 0.305
C -1.655 -0.383 0.916 0.090 0.052 -0.064
C -0.627 -0.328 -0.006 0.025 0.002 -0.017
C 0.060 0.870 -0.262 -0.072 -0.091 0.064
C 1.119 0.947 -1.262 0.014 0.073 -0.015
S 1.717 2.342 -1.871 -0.012 -0.025 0.020
C 1.660 -0.349 -1.818 0.008 -0.023 -0.005
O 2.141 -1.147 -0.719 -0.005 0.000 0.000
C 2.417 -2.417 -1.032 -0.003 -0.022 0.018
F 2.897 -3.017 0.040 -0.003 0.007 -0.009
F 1.326 -3.091 -1.434 0.009 0.008 0.004
F 3.312 -2.527 -2.018 -0.002 0.005 -0.009
C -0.321 2.007 0.469 -0.035 0.375 0.143
C -1.335 1.955 1.400 -0.933 3.309 2.043
H -3.435 1.562 2.863 0.033 0.034 -0.012
H -3.655 -0.071 2.532 -0.004 -0.023 -0.006
H -2.173 -1.317 1.090 -0.016 0.009 0.016
H -0.367 -1.232 -0.537 -0.008 -0.004 0.005
H 2.478 -0.140 -2.500 -0.004 0.004 0.002
H 0.870 -0.890 -2.343 -0.003 0.001 -0.007
H 0.203 2.936 0.289 -0.001 -0.032 -0.009
H -1.681 3.107 2.130 1.135 -3.883 -2.435

**C=CCc1ccc(-c2ccc([N+](=O)[O-])cc2)o1**

28
positions, forces
C -3.159 -4.229 1.988 0.024 0.019 -0.028
C -2.862 -3.449 0.950 -0.018 -0.017 0.022
C -1.474 -3.004 0.605 -0.022 -0.012 -0.009
C -1.337 -1.525 0.683 -0.010 0.030 0.003
C -2.071 -0.549 1.278 0.017 -0.001 -0.003
C -1.409 0.684 0.995 -0.023 -0.023 0.004
C -0.316 0.373 0.245 0.009 0.013 -0.010
C 0.740 1.171 -0.354 0.063 -0.047 -0.028
C 1.797 0.563 -1.038 0.007 -0.018 -0.018
C 2.803 1.330 -1.606 -0.075 -0.016 0.050
C 2.742 2.709 -1.480 0.056 0.354 -0.030
N 3.802 3.524 -2.079 0.033 0.078 -0.005
O 4.687 2.945 -2.692 -0.023 -0.011 0.016
O 3.738 4.736 -1.929 0.110 -0.005 -0.073
C 1.707 3.342 -0.809 -0.163 4.283 0.370
C 0.708 2.567 -0.249 -0.095 0.290 0.069
O -0.263 -0.978 0.047 -0.002 0.012 0.002
H -4.176 -4.527 2.192 -0.012 -0.006 0.007
H -2.388 -4.593 2.655 0.000 0.005 -0.003
H -3.655 -3.094 0.302 0.013 -0.003 0.007
H -1.225 -3.315 -0.412 0.010 -0.002 -0.001
H -0.753 -3.483 1.271 0.008 -0.004 0.004
H -2.969 -0.697 1.852 0.000 -0.001 -0.004
H -1.708 1.667 1.310 -0.001 0.014 0.004
H 1.827 -0.513 -1.125 0.000 0.000 0.005
H 3.626 0.878 -2.138 -0.004 0.022 0.003
H 1.692 4.740 -0.716 0.094 -4.932 -0.355
H -0.108 3.048 0.271 0.003 -0.020 0.003

**O/C=C\CO**

11
positions, forces
O -1.697 0.864 -0.309 -0.002 -0.003 0.006
C -0.445 1.338 -0.115 0.007 0.012 0.001
C 0.628 0.608 0.210 -0.038 -0.014 -0.007
C 0.576 -0.874 0.436 -0.021 -0.033 0.077
O -0.353 -1.534 -0.433 -1.581 -0.618 4.821
H -1.642 -0.104 -0.303 -0.010 0.001 0.003
H -0.388 2.407 -0.255 0.000 0.003 -0.002
H 1.569 1.121 0.337 0.013 0.000 0.000
H 1.569 -1.312 0.324 -0.016 -0.005 -0.007
H 0.227 -1.111 1.441 0.023 0.015 -0.001
H -0.070 -1.415 -1.261 1.626 0.641 -4.890